Bonds broken and formed (computed, gas phase, 298.15 K, bond dissociation enthalpies in kJ/mol, from a machine-learned potential, ±2 kJ/mol)

N#CC#Cc1cnns1 + C → Cc1cnns1 + C#CC#N; broken C-C in N#CC#Cc1cnns1 609.8, C-H in C 438.0; formed C-C in Cc1cnns1 459.7, C-H in C#CC#N 566.1; ΔH 1047.8 - 1025.8 = 22.0 kJ/mol

N#CC#Cc1nnns1 + O → N#CO + C#Cc1nnns1; broken C-C in N#CC#Cc1nnns1 633.1, O-H in O 496.4; formed C-O in N#CO 491.9, C-H in C#Cc1nnns1 564.3; ΔH 1129.5 - 1056.2 = 73.3 kJ/mol